Computed deprotonation enthalpies (gas phase, 298.15 K, ±0.5 kcal/mol)

**CC(=S)OCCC(=O)O**

| ion formed | atom | deprotonation enthalpy (kcal/mol) |
| --- | --- | --- |
| CC(=S)OCCC(=O)[O-] | O | 338.4 |

**CC(=S)OCCCO**

| ion formed | atom | deprotonation enthalpy (kcal/mol) |
| --- | --- | --- |
| CC(=S)OCCC[O-] | O | 370.4 |

**CC(=S)OCCO**

| ion formed | atom | deprotonation enthalpy (kcal/mol) |
| --- | --- | --- |
| CC(=S)OCC[O-] | O | 365.8 |